Calculated bond lengths and angles (isolated molecules, atoms numbered as in the SMILES, hydrogens last):

O/N=C\c1[nH]c(S)nc1O[C@@H]1NCCS1:

| bond | length (Å) |
| --- | --- |
| O1-N2 | 1.418 |
| N2=C3 | 1.285 |
| C3-C4 | 1.431 |
| C4:N5 | 1.391 |
| N5:C6 | 1.342 |
| C6-S7 | 1.745 |
| C6:N8 | 1.326 |
| N8:C9 | 1.362 |
| C9-O10 | 1.341 |
| O10-C11 | 1.460 |
| C11-N12 | 1.420 |
| N12-C13 | 1.457 |
| C13-C14 | 1.520 |
| C14-S15 | 1.822 |
| C9:C4 | 1.381 |
| S15-C11 | 1.803 |

| angle | value (degrees) |
| --- | --- |
| O1-N2-C3 | 110.9 |
| N2-C3-C4 | 129.9 |
| C3-C4-N5 | 127.5 |
| C3-C4-C9 | 128.8 |
| N5-C4-C9 | 103.6 |
| C4-N5-C6 | 107.7 |
| N5-C6-S7 | 121.9 |
| N5-C6-N8 | 112.4 |
| S7-C6-N8 | 125.6 |
| C6-N8-C9 | 104.5 |
| N8-C9-O10 | 123.6 |
| N8-C9-C4 | 111.8 |
| O10-C9-C4 | 124.6 |
| C9-O10-C11 | 114.8 |

C=Cc1ncc(C(=O)OC)cn1:

| bond | length (Å) |
| --- | --- |
| C1=C2 | 1.335 |
| C2-C3 | 1.467 |
| C3:N4 | 1.344 |
| N4:C5 | 1.325 |
| C5:C6 | 1.394 |
| C6-C7 | 1.480 |
| C7=O8 | 1.206 |
| C7-O9 | 1.340 |
| O9-C10 | 1.433 |
| C6:C11 | 1.389 |
| C11:N12 | 1.331 |
| N12:C3 | 1.341 |

| angle | value (degrees) |
| --- | --- |
| C1-C2-C3 | 123.3 |
| C2-C3-N4 | 118.2 |
| C2-C3-N12 | 115.9 |
| N4-C3-N12 | 125.8 |
| C3-N4-C5 | 116.5 |
| N4-C5-C6 | 122.4 |
| C5-C6-C7 | 119.6 |
| C5-C6-C11 | 116.5 |
| C7-C6-C11 | 123.9 |
| C6-C7-O8 | 124.1 |
| C6-C7-O9 | 112.1 |
| O8-C7-O9 | 123.9 |
| C7-O9-C10 | 114.3 |
| C6-C11-N12 | 122.2 |

C=CO[C@@H](Br)/C=C/P(C)C:

| bond | length (Å) |
| --- | --- |
| C1=C2 | 1.330 |
| C2-O3 | 1.368 |
| O3-C4 | 1.375 |
| C4-Br5 | 1.995 |
| C4-C6 | 1.487 |
| C6=C7 | 1.335 |
| C7-P8 | 1.816 |
| P8-C9 | 1.839 |
| P8-C10 | 1.839 |

| angle | value (degrees) |
| --- | --- |
| C1-C2-O3 | 127.8 |
| C2-O3-C4 | 118.0 |
| O3-C4-Br5 | 111.3 |
| O3-C4-C6 | 111.2 |
| Br5-C4-C6 | 106.9 |
| C4-C6-C7 | 124.4 |
| C6-C7-P8 | 121.2 |
| C7-P8-C9 | 98.7 |
| C7-P8-C10 | 98.6 |
| C9-P8-C10 | 98.5 |

C=CO[C@@H](Br)/C=C\P(C)C:

| bond | length (Å) |
| --- | --- |
| C1=C2 | 1.330 |
| C2-O3 | 1.368 |
| O3-C4 | 1.380 |
| C4-Br5 | 1.998 |
| C4-C6 | 1.483 |
| C6=C7 | 1.337 |
| C7-P8 | 1.820 |
| P8-C9 | 1.839 |
| P8-C10 | 1.836 |

| angle | value (degrees) |
| --- | --- |
| C1-C2-O3 | 127.7 |
| C2-O3-C4 | 117.9 |
| O3-C4-Br5 | 110.7 |
| O3-C4-C6 | 108.7 |
| Br5-C4-C6 | 107.7 |
| C4-C6-C7 | 123.8 |
| C6-C7-P8 | 124.1 |
| C7-P8-C9 | 98.2 |
| C7-P8-C10 | 98.6 |
| C9-P8-C10 | 99.4 |